Calculated bond strengths (gas phase, 298.15 K, some bonds left out, from a machine-learned potential, ±1.9 kJ/mol)

Cc1ccc(S)o1:

bond: radicals formed; bond dissociation enthalpy (kJ/mol)
C-H: Cc1c[c]c(S)o1 + hydrogen atom ([H]); 503
C-H: Cc1[c]cc(S)o1 + hydrogen atom ([H]); 501
C-C: methyl radical ([CH3]) + Sc1cc[c]o1; 472
C-S: Cc1cc[c]o1 + sulfanyl radical ([SH]); 397
C-H: [CH2]c1ccc(S)o1 + hydrogen atom ([H]); 362
S-H: Cc1ccc([S])o1 + hydrogen atom ([H]); 299

Clc1ccc(Br)o1:

C-H: Clc1[c]cc(Br)o1 + hydrogen atom ([H]); 507
C-H: Clc1c[c]c(Br)o1 + hydrogen atom ([H]); 507
C-Cl: chlorine atom ([Cl]) + Brc1cc[c]o1; 423
C-Br: Clc1cc[c]o1 + bromine atom ([Br]); 360

Clc1ccc(Cl)o1:

C-H: Clc1[c]cc(Cl)o1 + hydrogen atom ([H]); 507
C-Cl: chlorine atom ([Cl]) + Clc1cc[c]o1; 423

Fc1ccc(C2CC2)o1:

C-F: fluorine atom ([F]) + [c]1ccc(C2CC2)o1; 545
C-C: Fc1cc[c]o1 + [CH]1CC1; 513
C-H: Fc1[c]cc(C2CC2)o1 + hydrogen atom ([H]); 508
C-H: Fc1c[c]c(C2CC2)o1 + hydrogen atom ([H]); 501
C-H: Fc1ccc(C2[CH]C2)o1 + hydrogen atom ([H]); 457
C-H: Fc1ccc([C]2CC2)o1 + hydrogen atom ([H]); 400

N#Cc1ccc(CO)o1:

C-C: [C]#N + OCc1cc[c]o1; 580
C-H: N#Cc1[c]cc(CO)o1 + hydrogen atom ([H]); 506
C-H: N#Cc1c[c]c(CO)o1 + hydrogen atom ([H]); 505
C-C: N#Cc1cc[c]o1 + [CH2]O; 454
O-H: N#Cc1ccc(C[O])o1 + hydrogen atom ([H]); 444
C-H: N#Cc1ccc([CH]O)o1 + hydrogen atom ([H]); 333
C-O: [CH2]c1ccc(C#N)o1 + hydroxyl radical ([OH]); 322

N#Cc1ccc(S)o1:

C-C: [C]#N + Sc1cc[c]o1; 576
C-H: N#Cc1c[c]c(S)o1 + hydrogen atom ([H]); 507
C-S: N#Cc1cc[c]o1 + sulfanyl radical ([SH]); 397
S-H: N#Cc1ccc([S])o1 + hydrogen atom ([H]); 312

NC(=O)c1ccc(F)o1:

C-F: NC(=O)c1cc[c]o1 + fluorine atom ([F]); 546
C-H: NC(=O)c1c[c]c(F)o1 + hydrogen atom ([H]); 511
C-H: NC(=O)c1[c]cc(F)o1 + hydrogen atom ([H]); 508
N-H: [NH]C(=O)c1ccc(F)o1 + hydrogen atom ([H]); 473
C-C: N[C]=O + Fc1cc[c]o1; 465
C-N: amino radical ([NH2]) + O=[C]c1ccc(F)o1; 419

NCc1ccc(Br)o1:

C-H: NCc1c[c]c(Br)o1 + hydrogen atom ([H]); 506
C-H: NCc1[c]cc(Br)o1 + hydrogen atom ([H]); 501
C-C: [CH2]N + Brc1cc[c]o1; 442
N-H: [NH]Cc1ccc(Br)o1 + hydrogen atom ([H]); 424
C-Br: NCc1cc[c]o1 + bromine atom ([Br]); 360
C-H: N[CH]c1ccc(Br)o1 + hydrogen atom ([H]); 330
C-N: amino radical ([NH2]) + [CH2]c1ccc(Br)o1; 293